## Electron affinities of radicals, computed (gas phase, 298.15 K, ±1.9 kJ/mol)

radical	anion	electron affinity (kJ/mol)
O=C[CH]CN=O	O=C[CH-]CN=O	231
[O]CCC(CC=O)N=O	O=CCC(CC[O-])N=O	253
O=C[CH]C(CCO)N=O	O=C[CH-]C(CCO)N=O	265
[O]CCC(CO)N=O	O=NC(CO)CC[O-]	288
[O]CC(CCO)N=O	O=NC(C[O-])CCO	310